Calculated geometry (gas phase, Å, at the energy minimum)

O=Cc1cc(F)co1, C5H3FO2

11
C5H3FO2
C 0.220 -0.316 0.950
H 0.517 -1.070 1.656
H -0.696 2.618 -0.283
C 0.058 -0.476 -0.395
O -0.323 0.694 -0.982
O 0.546 -2.721 -0.877
F -0.057 1.653 2.363
C -0.084 1.045 1.184
H 0.011 -1.426 -2.339
C 0.216 -1.626 -1.275
C -0.408 1.624 -0.003

Rotational constants (GHz): 5.737, 1.335, 1.083

c1cnc(Oc2cnnc3cnoc23)cn1, C9H5N5O2

21
C9H5N5O2
H 3.410 0.369 -0.899
C 0.067 -1.849 1.944
C 0.519 2.685 -0.350
C 0.208 -1.157 0.749
C 1.653 3.104 -1.022
H 0.900 -1.890 2.631
O 1.416 -0.622 0.414
N 2.697 2.288 -1.224
C 1.434 0.657 -0.074
C -2.981 -1.708 -0.647
H -3.990 -2.077 -0.719
C -2.033 -1.868 0.419
N 0.407 1.442 0.139
N -2.483 -1.017 -1.624
H 1.732 4.109 -1.409
C 2.590 1.057 -0.751
N -1.040 -2.503 2.343
C -0.920 -1.182 -0.050
O -1.153 -0.666 -1.260
N -2.117 -2.520 1.579
H -0.318 3.348 -0.189

Rotational constants (GHz): 1.193, 0.386, 0.323

C[Si](C)(C)[C@@H]1NC(=O)[C@@H]1[SiH3], C6H15NOSi2

25
C6H15NOSi2
H 1.210 2.375 -0.083
Si -0.669 0.790 -0.409
H -1.690 -0.207 1.619
Si 1.997 -0.641 1.744
H -0.510 1.023 2.073
C 0.351 2.314 -0.751
H -1.124 -2.448 -1.014
H -1.811 0.693 -2.614
H 0.722 2.320 -1.777
H 0.918 -0.908 2.710
H 2.460 -1.436 -0.533
C -1.286 0.770 1.351
H -2.088 1.503 1.458
H 0.708 -0.636 -1.865
O 0.894 -3.707 0.544
H -0.245 3.217 -0.609
C 1.545 -1.304 0.046
H 2.229 0.817 1.674
C -2.131 0.718 -1.572
N -0.301 -2.034 -0.608
H -2.772 1.591 -1.443
C 0.730 -2.608 0.082
H 3.236 -1.303 2.189
C 0.371 -0.735 -0.826
H -2.743 -0.166 -1.386

Rotational constants (GHz): 1.355, 0.706, 0.567

C[Si](C)(C)[C@@H]1NC(=O)[C@H]1[SiH3], C6H15NOSi2

25
C6H15NOSi2
C 1.013 2.028 0.845
H 2.400 -0.852 0.123
H -1.688 -2.160 0.356
C -0.800 -0.143 -0.239
H 1.728 2.332 1.611
C -0.647 -1.823 -1.510
Si -1.050 0.581 -3.036
H 0.893 -0.274 -1.732
H -0.845 -0.866 2.930
H 1.504 2.124 -0.125
H -1.291 0.839 2.833
H -0.771 2.023 -2.870
N -1.232 -1.554 -0.305
H -1.656 0.542 -0.244
Si 0.426 0.280 1.132
H 0.182 2.734 0.869
H 0.222 0.362 3.600
H -2.503 0.355 -2.907
H -0.581 0.144 -4.362
C -0.192 -0.363 -1.667
H 1.493 -1.956 1.154
C 1.845 -0.928 1.059
O -0.542 -2.828 -2.163
H 2.546 -0.739 1.874
C -0.454 0.141 2.773

Rotational constants (GHz): 1.361, 0.650, 0.537